# Bond strengths (calculated, gas phase, 298.15 K, ±2 kJ/mol)

## CN(C)c1cc(S)no1

| bond | radicals formed | bond dissociation enthalpy (kJ/mol) |
| --- | --- | --- |
| C-N | [CH3] (methyl radical) + C[N]c1cc(S)no1 | 290 |
| C-N | C[N]C + Sc1c[c]on1 | 444 |
| C-S | CN(C)c1c[c]no1 + [SH] (sulfanyl radical) | 382 |
| C-H | [CH2]N(C)c1cc(S)no1 + [H] (hydrogen atom) | 389 |
| C-H | CN(C)c1[c]c(S)no1 + [H] (hydrogen atom) | 510 |
| S-H | CN(C)c1cc([S])no1 + [H] (hydrogen atom) | 351 |

## CN(C)c1cc([N+](=O)[O-])no1

| bond | radicals formed | bond dissociation enthalpy (kJ/mol) |
| --- | --- | --- |
| C-N | [CH3] (methyl radical) + C[N]c1cc([N+](=O)[O-])no1 | 298 |
| C-N | C[N]C + O=[N+]([O-])c1c[c]on1 | 455 |
| C-H | [CH2]N(C)c1cc([N+](=O)[O-])no1 + [H] (hydrogen atom) | 389 |
| C-H | CN(C)c1[c]c([N+](=O)[O-])no1 + [H] (hydrogen atom) | 517 |
| C-N | CN(C)c1c[c]no1 + O=[N+][O-] | 290 |